Bond strengths of CC(C)c1cc(C(F)(F)F)n[nH]1, calculated (isolated molecules, 298.15 K, machine-learned potential, ±2 kJ/mol):

bond,radicals formed,bond dissociation enthalpy (kJ/mol)
C-H,CC(C)c1[c]c(C(F)(F)F)n[nH]1 + [H],508.9
C-F,CC(C)c1cc([C](F)F)n[nH]1 + [F],507.8
C-C,CC(C)c1c[c]n[nH]1 + F[C](F)F,476.5
C-C,C[CH]C + FC(F)(F)c1c[c][nH]n1,459.9
N-H,CC(C)C1=CC(C(F)(F)F)=N[N]1 + [H],448.7
C-H,[CH2]C(C)c1cc(C(F)(F)F)n[nH]1 + [H],425.2
C-H,C[C](C)c1cc(C(F)(F)F)n[nH]1 + [H],358.6
C-C,[CH3] + C[CH]c1cc(C(F)(F)F)n[nH]1,322.0